Conformers of C=C(C)[C@@H](C=O)/C=C\c1ccc(Cl)cc1 (calculated, isolated molecules, atoms numbered as in the SMILES, hydrogens last, ±0.1 kcal/mol)

conformer: shape | relative energy (kcal/mol)
1: C1-C2-C4-C5 98°; C2-C4-C5-O6 107°; C2-C4-C7-C8 102°; C7-C8-C9-C10 -38° | 0.00
2: C1-C2-C4-C5 -105°; C2-C4-C5-O6 -96°; C2-C4-C7-C8 101°; C7-C8-C9-C10 143° | 0.36
3: C1-C2-C4-C5 109°; C2-C4-C5-O6 118°; C2-C4-C7-C8 70°; C7-C8-C9-C10 60° | 1.86
4: C1-C2-C4-C5 114°; C2-C4-C5-O6 119°; C2-C4-C7-C8 82°; C7-C8-C9-C10 65° | 1.91